Deprotonation enthalpies, computed (isolated molecules, 298.15 K, from a machine-learned potential, ±2 kJ/mol)

**CC1OCCC1CCO**

{"ion_formed": "CC1OCCC1CC[O-]", "atom": "O", "deprotonation_enthalpy_kj_per_mol": 1555}

**C#CCC(=O)NO**

{"ion_formed": "C#CCC(=O)[N-]O", "atom": "N", "deprotonation_enthalpy_kj_per_mol": 1430}
{"ion_formed": "C#C[CH-]C(=O)NO", "atom": "C", "deprotonation_enthalpy_kj_per_mol": 1451}
{"ion_formed": "C#CCC(=O)N[O-]", "atom": "O", "deprotonation_enthalpy_kj_per_mol": 1472}
{"ion_formed": "[C-]#CCC(=O)NO", "atom": "C", "deprotonation_enthalpy_kj_per_mol": 1520}

**OCC1CCCC(O)N1**

{"ion_formed": "[O-]C1CCCC(CO)N1", "atom": "O", "deprotonation_enthalpy_kj_per_mol": 1522}
{"ion_formed": "[O-]CC1CCCC(O)N1", "atom": "O", "deprotonation_enthalpy_kj_per_mol": 1543}
{"ion_formed": "OCC1CCCC(O)[N-]1", "atom": "N", "deprotonation_enthalpy_kj_per_mol": 1546}

**COc1cccc(C(=O)CN(C)C)c1**

{"ion_formed": "COc1cccc(C(=O)[CH-]N(C)C)c1", "atom": "C", "deprotonation_enthalpy_kj_per_mol": 1497}

**C=CC=C(O)CC=C**

{"ion_formed": "C=CC=C([O-])CC=C", "atom": "O", "deprotonation_enthalpy_kj_per_mol": 1442}

**N#CCC=CC(=O)CCl**

{"ion_formed": "N#C[CH-]C=CC(=O)CCl", "atom": "C", "deprotonation_enthalpy_kj_per_mol": 1365}
{"ion_formed": "N#CCC=CC(=O)[CH-]Cl", "atom": "C", "deprotonation_enthalpy_kj_per_mol": 1444}

**CC1CC(=O)N(S(C)(=O)=O)C1**

{"ion_formed": "CC1[CH-]C(=O)N(S(C)(=O)=O)C1", "atom": "C", "deprotonation_enthalpy_kj_per_mol": 1486}
{"ion_formed": "[CH2-]S(=O)(=O)N1CC(C)CC1=O", "atom": "C", "deprotonation_enthalpy_kj_per_mol": 1507}

**CCSc1oc(SCC(=O)O)c(OC)c1OC(C)N**

{"ion_formed": "CCSc1oc(SCC(=O)[O-])c(OC)c1OC(C)N", "atom": "O", "deprotonation_enthalpy_kj_per_mol": 1387}
{"ion_formed": "CCSc1oc(S[CH-]C(=O)O)c(OC)c1OC(C)N", "atom": "C", "deprotonation_enthalpy_kj_per_mol": 1445}

**C=CC1CC(=O)N(S)C1**

{"ion_formed": "C=CC1CC(=O)N([S-])C1", "atom": "S", "deprotonation_enthalpy_kj_per_mol": 1421}
{"ion_formed": "C=CC1[CH-]C(=O)N(S)C1", "atom": "C", "deprotonation_enthalpy_kj_per_mol": 1520}